## Conformers, computed (gas phase, atoms numbered as in the SMILES, hydrogens last, from a machine-learned potential, ±0.4 kJ/mol)

### CO[C@H]1NC[C@@](C)(Cl)[C@](Cl)(CN)O1

conformer,shape,ΔE (kJ/mol)
1,C1-O2-C3-N4 174°; C6-C9-C11-N12 -179°; C9-C11-N12-H26 -61°; O2 on C3 axial; C7 on C6 axial; Cl8 on C6 equatorial; Cl10 on C9 axial; C11 on C9 equatorial,0.00
2,C1-O2-C3-N4 174°; C6-C9-C11-N12 65°; C9-C11-N12-H26 -60°; O2 on C3 axial; C7 on C6 axial; Cl8 on C6 equatorial; Cl10 on C9 axial; C11 on C9 equatorial,4.08
3,C1-O2-C3-N4 174°; C6-C9-C11-N12 -80°; C9-C11-N12-H26 -53°; O2 on C3 axial; C7 on C6 axial; Cl8 on C6 equatorial; Cl10 on C9 axial; C11 on C9 equatorial,11.61
4,C1-O2-C3-N4 173°; C6-C9-C11-N12 55°; C9-C11-N12-H26 176°; O2 on C3 axial; C7 on C6 axial; Cl8 on C6 equatorial; Cl10 on C9 axial; C11 on C9 equatorial,11.95
5,C1-O2-C3-N4 175°; C6-C9-C11-N12 -176°; C9-C11-N12-H26 70°; O2 on C3 axial; C7 on C6 axial; Cl8 on C6 equatorial; Cl10 on C9 axial; C11 on C9 equatorial,13.10

### CO[C@H]1NC[C@H](P(C)C)[C@H](C(N)=O)N1

conformer,shape,ΔE (kJ/mol)
1,C1-O2-C3-N4 167°; C5-C6-P7-C8 -172°; C6-C10-C11-N12 -153°; C10-C11-N12-H30 -174°; O2 on C3 equatorial; P7 on C6 equatorial; C11 on C10 axial,0.00
2,C1-O2-C3-N4 -67°; C5-C6-P7-C8 78°; C6-C10-C11-N12 -161°; C10-C11-N12-H30 179°; O2 on C3 equatorial; P7 on C6 equatorial; C11 on C10 axial,2.38
3,C1-O2-C3-N4 66°; C5-C6-P7-C8 79°; C6-C10-C11-N12 -147°; C10-C11-N12-H30 -173°,3.28
4,C1-O2-C3-N4 65°; C5-C6-P7-C8 57°; C6-C10-C11-N12 54°; C10-C11-N12-H30 179°,7.43